## Computed reaction thermochemistry (isolated molecules, 298.15 K, ±0.6 kcal/mol)

reaction,ΔH (kcal/mol),ΔG (kcal/mol),log10 K
CSCOC(=O)CS + chlorine (ClCl) -> CSCOC(=O)C(S)Cl + hydrogen chloride (Cl),-25.6,-24.2,17.7
CSCOC(=O)CS + water (O) -> CSCO + O=C(O)CS,1.7,0.2,-0.1
CSc1ccc(CN)o1 + chlorine (ClCl) -> CSc1ccc(C(N)Cl)o1 + hydrogen chloride (Cl),-32.8,-32.0,23.4
CSc1ccc(CN)o1 + nitric acid (O[N+](=O)[O-]) -> CSc1cc([N+](=O)[O-])c(CN)o1 + water (O),-27.6,-25.6,18.8
CC(=O)CC(=O)NCS + water (O) -> CC(O)(O)CC(=O)NCS,-7.7,4.5,-3.3
CC(=O)CC(=O)NCS + chlorine (ClCl) -> O=C(CCl)CC(=O)NCS + hydrogen chloride (Cl),-22.9,-22.4,16.4